Reaction enthalpies from bond strengths (calculated, isolated molecules, 298.15 K, bond dissociation enthalpies in kcal/mol, ±0.5 kcal/mol)

CSC1C(C)CC1CF + Cl → CSC1C(CF)CC1(C)Cl + [H][H]: ΔH 10.7 kcal/mol
  broken: C-H in CSC1C(C)CC1CF 97.4, Cl-H in Cl 103.0
  formed: C-Cl in CSC1C(CF)CC1(C)Cl 85.6, H-H in [H][H] 104.1

CSC1CC(CCO)C1 + C → CSC1CC(C)C1 + CCO: ΔH 2.9 kcal/mol
  broken: C-C in CSC1CC(CCO)C1 90.9, C-H in C 104.7
  formed: C-C in CSC1CC(C)C1 90.8, C-H in CCO 101.9

CSC1CCCS1 + ClCl → Cl + CSC1CC(Cl)CS1: ΔH -29.9 kcal/mol
  broken: H-C in CSC1CCCS1 97.7, Cl-Cl in ClCl 57.8
  formed: H-Cl in Cl 103.0, C-Cl in CSC1CC(Cl)CS1 82.4